Conformers, computed (gas phase, atoms numbered as in the SMILES, hydrogens last, ±0.1 kcal/mol)

CS[C@@H]1C[C@@H](C)CO1:

| conformer | shape | relative energy (kcal/mol) |
| --- | --- | --- |
| 1 | C1-S2-C3-C4 179° | 0.00 |
| 2 | C1-S2-C3-C4 175° | 0.31 |
| 3 | C1-S2-C3-C4 57° | 2.19 |
| 4 | C1-S2-C3-C4 66° | 2.28 |
| 5 | C1-S2-C3-C4 -77° | 2.71 |

CS[C@@H]1C[C@H](C)CO1:

| conformer | shape | relative energy (kcal/mol) |
| --- | --- | --- |
| 1 | C1-S2-C3-C4 178° | 0.00 |
| 2 | C1-S2-C3-C4 66° | 2.13 |
| 3 | C1-S2-C3-C4 -63° | 3.49 |

CS[C@@H]1C[C@H](C=O)CO1:

| conformer | shape | relative energy (kcal/mol) |
| --- | --- | --- |
| 1 | C1-S2-C3-C4 167°; C4-C5-C6-O7 -153° | 0.00 |
| 2 | C1-S2-C3-C4 61°; C4-C5-C6-O7 10° | 1.16 |
| 3 | C1-S2-C3-C4 -176°; C4-C5-C6-O7 120° | 1.61 |
| 4 | C1-S2-C3-C4 177°; C4-C5-C6-O7 111° | 1.88 |

CS[C@@H]1C[C@H](CN)CO1:

| conformer | shape | relative energy (kcal/mol) |
| --- | --- | --- |
| 1 | C1-S2-C3-C4 176°; C4-C5-C6-N7 -177°; C5-C6-N7-H19 173° | 0.00 |
| 2 | C1-S2-C3-C4 -179°; C4-C5-C6-N7 64°; C5-C6-N7-H19 -59° | 0.78 |
| 3 | C1-S2-C3-C4 180°; C4-C5-C6-N7 -61°; C5-C6-N7-H19 74° | 1.57 |
| 4 | C1-S2-C3-C4 66°; C4-C5-C6-N7 -176°; C5-C6-N7-H19 175° | 2.48 |
| 5 | C1-S2-C3-C4 66°; C4-C5-C6-N7 66°; C5-C6-N7-H19 175° | 2.71 |